## Calculated conformers (isolated molecules, atoms numbered as in the SMILES, hydrogens last, machine-learned potential, ±0.1 kcal/mol)

### CSCCCc1ccccc1

| conformer | shape | ΔE (kcal/mol) |
| --- | --- | --- |
| 1 | C1-S2-C3-C4 -66°; S2-C3-C4-C5 -60°; C3-C4-C5-C6 -60°; C4-C5-C6-C7 -77° | 0.00 |
| 2 | C1-S2-C3-C4 180°; S2-C3-C4-C5 64°; C3-C4-C5-C6 59°; C4-C5-C6-C7 76° | 0.19 |
| 3 | C1-S2-C3-C4 73°; S2-C3-C4-C5 -179°; C3-C4-C5-C6 63°; C4-C5-C6-C7 73° | 0.69 |
| 4 | C1-S2-C3-C4 67°; S2-C3-C4-C5 62°; C3-C4-C5-C6 177°; C4-C5-C6-C7 88° | 0.80 |
| 5 | C1-S2-C3-C4 71°; S2-C3-C4-C5 -179°; C3-C4-C5-C6 -61°; C4-C5-C6-C7 108° | 0.86 |

### CSCCF

| conformer | shape | ΔE (kcal/mol) |
| --- | --- | --- |
| 1 | C1-S2-C3-C4 -77°; S2-C3-C4-F5 179° | 0.00 |
| 2 | C1-S2-C3-C4 179°; S2-C3-C4-F5 -180° | 0.97 |
| 3 | C1-S2-C3-C4 -75°; S2-C3-C4-F5 -67° | 1.21 |

### CSCCN(C)C

| conformer | shape | ΔE (kcal/mol) |
| --- | --- | --- |
| 1 | C1-S2-C3-C4 -74°; S2-C3-C4-N5 173°; C3-C4-N5-C6 68° | 0.00 |
| 2 | C1-S2-C3-C4 -83°; S2-C3-C4-N5 66°; C3-C4-N5-C6 72° | 0.04 |
| 3 | C1-S2-C3-C4 -73°; S2-C3-C4-N5 -174°; C3-C4-N5-C6 169° | 0.24 |
| 4 | C1-S2-C3-C4 49°; S2-C3-C4-N5 47°; C3-C4-N5-C6 -178° | 0.54 |
| 5 | C1-S2-C3-C4 -179°; S2-C3-C4-N5 176°; C3-C4-N5-C6 71° | 0.59 |

### CSCCc1ccc([N+](=O)[O-])cc1

| conformer | shape | ΔE (kcal/mol) |
| --- | --- | --- |
| 1 | C1-S2-C3-C4 -91°; S2-C3-C4-C5 63°; C3-C4-C5-C6 78°; C7-C8-N9-O10 179° | 0.00 |
| 2 | C1-S2-C3-C4 72°; S2-C3-C4-C5 179°; C3-C4-C5-C6 89°; C7-C8-N9-O10 179° | 0.32 |
| 3 | C1-S2-C3-C4 -180°; S2-C3-C4-C5 180°; C3-C4-C5-C6 89°; C7-C8-N9-O10 179° | 0.51 |
| 4 | C1-S2-C3-C4 -70°; S2-C3-C4-C5 -64°; C3-C4-C5-C6 100°; C7-C8-N9-O10 1° | 0.54 |
| 5 | C1-S2-C3-C4 -180°; S2-C3-C4-C5 67°; C3-C4-C5-C6 79°; C7-C8-N9-O10 -1° | 0.81 |

### C[Si](C)(C)CCC(N)=O

| conformer | shape | ΔE (kcal/mol) |
| --- | --- | --- |
| 1 | C1-Si2-C5-C6 65°; Si2-C5-C6-C7 75°; C5-C6-C7-N8 -150°; C6-C7-N8-H23 -8° | 0.00 |
| 2 | C1-Si2-C5-C6 -79°; Si2-C5-C6-C7 60°; C5-C6-C7-N8 85°; C6-C7-N8-H23 -1° | 0.28 |
| 3 | C1-Si2-C5-C6 44°; Si2-C5-C6-C7 58°; C5-C6-C7-N8 81°; C6-C7-N8-H23 -173° | 0.29 |
| 4 | C1-Si2-C5-C6 -61°; Si2-C5-C6-C7 173°; C5-C6-C7-N8 152°; C6-C7-N8-H23 172° | 0.35 |
| 5 | C1-Si2-C5-C6 -180°; Si2-C5-C6-C7 180°; C5-C6-C7-N8 -179°; C6-C7-N8-H23 -174° | 0.41 |

### C[Si](C)(C)CCC1CC1

| conformer | shape | ΔE (kcal/mol) |
| --- | --- | --- |
| 1 | C1-Si2-C5-C6 -60°; Si2-C5-C6-C7 -179°; C5-C6-C7-C8 154° | 0.00 |
| 2 | C1-Si2-C5-C6 -39°; Si2-C5-C6-C7 -61°; C5-C6-C7-C8 -148° | 0.72 |
| 3 | C1-Si2-C5-C6 174°; Si2-C5-C6-C7 174°; C5-C6-C7-C8 -43° | 1.29 |